Proton affinities (computed, gas phase, 298.15 K, machine-learned potential, ±0.5 kcal/mol):

**Oc1cccc(OCF)c1**

ion formed,atom,proton affinity (kcal/mol)
Oc1cccc([OH+]CF)c1,O,179.9
[OH2+]c1cccc(OCF)c1,O,177.0

**C#CC=COC(C=C)CC(=O)O**

ion formed,atom,proton affinity (kcal/mol)
C#CC=COC(C=C)CC(O)=[OH+],O,202.3

**CN(C)CNC(=O)c1cccc(S)c1**

ion formed,atom,proton affinity (kcal/mol)
C[NH+](C)CNC(=O)c1cccc(S)c1,N,233.9
CN(C)CNC(=[OH+])c1cccc(S)c1,O,218.3
CN(C)CNC(=O)c1cccc([SH2+])c1,S,188.9

**CC(=O)NCC=CS**

ion formed,atom,proton affinity (kcal/mol)
CC(=[OH+])NCC=CS,O,218.2

**C=C(C)C(N)(O)CP(C)C**

ion formed,atom,proton affinity (kcal/mol)
C=C(C)C(N)(O)C[PH+](C)C,P,232.8
C=C(C)C([NH3+])(O)CP(C)C,N,223.2

**C1Cc2n[nH]nc2CS1**

ion formed,atom,proton affinity (kcal/mol)
C1Cc2[nH+][nH]nc2CS1,N,204.7
C1Cc2n[nH][nH+]c2CS1,N,204.1
C1Cc2n[nH]nc2C[SH+]1,S,197.8